Computed binding of pairs of molecules (gas phase, best geometry found, against the relaxed molecules far apart, from a machine-learned potential, ±0.1 kcal/mol)

{"pair": "N[C@@H](O)S with CS", "interaction_energy_kcal_per_mol": -4.6}
{"pair": "CCO with O=C=O", "interaction_energy_kcal_per_mol": -3.6}
{"pair": "O=C1OC[C@@H]1F with N#Cc1ccccc1", "interaction_energy_kcal_per_mol": -8.0}